**Conformers, computed (isolated molecules, atoms numbered as in the SMILES, hydrogens last, ±0.1 kcal/mol)**

**CS(=O)(=O)[C@H]1CC[C@@H](C(F)F)CC1**

| conformer | shape | ΔE (kcal/mol) |
| --- | --- | --- |
| 1 | C1-S2-C5-C6 175°; C7-C8-C9-F10 -178°; S2 on C5 equatorial; C9 on C8 axial | 0.00 |
| 2 | C1-S2-C5-C6 -65°; C7-C8-C9-F10 66°; S2 on C5 equatorial; C9 on C8 axial | 0.47 |
| 3 | C1-S2-C5-C6 177°; C7-C8-C9-F10 67°; S2 on C5 equatorial; C9 on C8 axial | 1.14 |
| 4 | C1-S2-C5-C6 -179°; C7-C8-C9-F10 70° | 3.38 |
| 5 | C1-S2-C5-C6 67°; C7-C8-C9-F10 -56° | 3.66 |

**Cc1nnccc1NC(=O)[C@@H]1CCS[C@H]([C@@H]([C@@H](O)Cl)[Si](C)(C)C)C1**

| conformer | shape | ΔE (kcal/mol) |
| --- | --- | --- |
| 1 | C6-C7-N8-C9 2°; C7-N8-C9-O10 -1°; N8-C9-C11-C12 49°; S14-C15-C16-C17 62°; C15-C16-C17-O18 -67°; C9 on C11 equatorial; C16 on C15 equatorial | 0.00 |
| 2 | C6-C7-N8-C9 -3°; C7-N8-C9-O10 1°; N8-C9-C11-C12 105°; S14-C15-C16-C17 54°; C15-C16-C17-O18 77°; C9 on C11 equatorial; C16 on C15 equatorial | 0.77 |
| 3 | C6-C7-N8-C9 0°; C7-N8-C9-O10 1°; N8-C9-C11-C12 108°; S14-C15-C16-C17 -41°; C15-C16-C17-O18 -38°; C9 on C11 equatorial; C16 on C15 equatorial | 1.83 |
| 4 | C6-C7-N8-C9 -2°; C7-N8-C9-O10 2°; N8-C9-C11-C12 92°; S14-C15-C16-C17 44°; C15-C16-C17-O18 -73° | 3.11 |
| 5 | C6-C7-N8-C9 -1°; C7-N8-C9-O10 2°; N8-C9-C11-C12 -142°; S14-C15-C16-C17 -51°; C15-C16-C17-O18 176° | 4.19 |

**OC[C@@]1(/N=C/c2c[nH]nn2)NC[C@@H](Cl)[C@H]1S**

| conformer | shape | ΔE (kcal/mol) |
| --- | --- | --- |
| 1 | H17-O1-C2-C3 -62°; O1-C2-C3-N4 -170°; C2-C3-N4-C5 116°; N4-C5-C6-C7 3°; C13-C15-S16-H28 45°; hydrogen bond N11-H···O1 2.21 Å | 0.00 |
| 2 | H17-O1-C2-C3 -71°; O1-C2-C3-N4 -177°; C2-C3-N4-C5 112°; N4-C5-C6-C7 2°; C13-C15-S16-H28 -20°; hydrogen bond N11-H···O1 2.26 Å | 0.21 |
| 3 | H17-O1-C2-C3 -47°; O1-C2-C3-N4 58°; C2-C3-N4-C5 123°; N4-C5-C6-C7 0°; C13-C15-S16-H28 177°; hydrogen bond O1-H···N4 2.24 Å | 0.47 |
| 4 | H17-O1-C2-C3 -72°; O1-C2-C3-N4 -167°; C2-C3-N4-C5 115°; N4-C5-C6-C7 2°; C13-C15-S16-H28 39°; hydrogen bond N11-H···O1 2.22 Å | 0.69 |
| 5 | H17-O1-C2-C3 177°; O1-C2-C3-N4 -178°; C2-C3-N4-C5 114°; N4-C5-C6-C7 1°; C13-C15-S16-H28 61°; hydrogen bond N11-H···O1 2.23 Å | 0.70 |

**OC[C@@]1(/N=C\c2c[nH]nn2)NC[C@@H](Cl)[C@@H]1S**

| conformer | shape | ΔE (kcal/mol) |
| --- | --- | --- |
| 1 | H17-O1-C2-C3 -151°; O1-C2-C3-N4 -175°; C2-C3-N4-C5 73°; N4-C5-C6-C7 10°; C13-C15-S16-H28 -75° | 0.00 |
| 2 | H17-O1-C2-C3 79°; O1-C2-C3-N4 -135°; C2-C3-N4-C5 73°; N4-C5-C6-C7 162°; C13-C15-S16-H28 -74°; hydrogen bond O1-H···N10 2.02 Å; hydrogen bond N11-H···O1 2.10 Å | 0.98 |
| 3 | H17-O1-C2-C3 -160°; O1-C2-C3-N4 -177°; C2-C3-N4-C5 75°; N4-C5-C6-C7 6°; C13-C15-S16-H28 91°; hydrogen bond N11-H···O1 2.23 Å | 1.16 |
| 4 | H17-O1-C2-C3 177°; O1-C2-C3-N4 180°; C2-C3-N4-C5 81°; N4-C5-C6-C7 162°; C13-C15-S16-H28 -81° | 2.16 |
| 5 | H17-O1-C2-C3 73°; O1-C2-C3-N4 -63°; C2-C3-N4-C5 96°; N4-C5-C6-C7 -20°; C13-C15-S16-H28 85° | 2.22 |